## Conformers, calculated (isolated molecules, atoms numbered as in the SMILES, hydrogens last, ±0.4 kJ/mol)

### C=CC[C@@H]1C=C1C(F)F

conformer: shape | ΔE (kJ/mol)
1: C1-C2-C3-C4 -4°; C2-C3-C4-C5 143°; C5-C6-C7-F8 8° | 0.00
2: C1-C2-C3-C4 114°; C2-C3-C4-C5 145°; C5-C6-C7-F8 -7° | 0.11
3: C1-C2-C3-C4 -118°; C2-C3-C4-C5 -88°; C5-C6-C7-F8 121° | 1.18
4: C1-C2-C3-C4 119°; C2-C3-C4-C5 -84°; C5-C6-C7-F8 122° | 1.35
5: C1-C2-C3-C4 -118°; C2-C3-C4-C5 33°; C5-C6-C7-F8 -124° | 1.68

17
C=CC[C@@H]1C=C1C(F)F conformer 1, 0.00 kJ/mol
C -0.108 1.167 1.842
C -0.144 1.871 0.711
C 0.312 1.391 -0.637
C 0.924 0.011 -0.634
C 0.685 -0.950 -1.772
C 0.062 -1.218 -0.670
C -0.894 -2.045 0.085
F -1.271 -3.124 -0.642
F -0.310 -2.506 1.224
H 0.273 0.155 1.877
H -0.458 1.595 2.769
H -0.533 2.883 0.741
H 1.032 2.110 -1.041
H -0.539 1.402 -1.325
H 1.868 -0.060 -0.100
H 0.890 -1.188 -2.799
H -1.790 -1.494 0.371

17
C=CC[C@@H]1C=C1C(F)F conformer 2, 0.11 kJ/mol
C 1.687 0.934 2.264
C 1.133 0.159 1.334
C -0.339 -0.089 1.209
C -0.892 0.502 -0.073
C -2.011 -0.160 -0.838
C -0.832 -0.262 -1.364
C 0.039 -0.741 -2.449
F -0.652 -1.532 -3.305
F 1.052 -1.489 -1.931
H 2.754 1.100 2.300
H 1.082 1.422 3.018
H 1.763 -0.315 0.588
H -0.856 0.346 2.067
H -0.539 -1.163 1.208
H -0.814 1.587 -0.122
H -3.062 -0.370 -0.884
H 0.487 0.071 -3.021

17
C=CC[C@@H]1C=C1C(F)F conformer 3, 1.18 kJ/mol
C -1.006 1.743 2.538
C -0.646 0.596 1.964
C 0.259 0.490 0.776
C -0.450 -0.131 -0.412
C -0.475 -1.628 -0.614
C 0.288 -0.961 -1.421
C 1.230 -0.947 -2.553
F 0.739 -0.173 -3.554
F 2.410 -0.395 -2.166
H -1.674 1.766 3.386
H -0.633 2.691 2.171
H -1.040 -0.337 2.354
H 1.128 -0.126 1.018
H 0.626 1.483 0.508
H -1.312 0.436 -0.756
H -0.876 -2.568 -0.285
H 1.433 -1.938 -2.955

17
C=CC[C@@H]1C=C1C(F)F conformer 4, 1.35 kJ/mol
C 2.639 1.376 0.713
C 2.162 0.346 0.016
C 0.918 -0.410 0.367
C -0.122 -0.317 -0.733
C -1.052 0.866 -0.817
C -1.586 -0.247 -0.420
C -2.773 -0.986 0.043
F -3.028 -2.025 -0.794
F -2.538 -1.515 1.272
H 2.145 1.719 1.613
H 3.535 1.897 0.408
H 2.683 0.030 -0.882
H 0.498 -0.022 1.296
H 1.161 -1.463 0.533
H 0.173 -0.790 -1.668
H -1.148 1.910 -1.047
H -3.667 -0.368 0.102

### CP(C)C=C=CCCCl

1: C1-P2-C4-C5 -14°; C5-C6-C7-C8 -112°; C6-C7-C8-Cl9 -64° | 0.00
2: C1-P2-C4-C5 10°; C5-C6-C7-C8 -115°; C6-C7-C8-Cl9 -64° | 0.07
3: C1-P2-C4-C5 116°; C5-C6-C7-C8 130°; C6-C7-C8-Cl9 -65° | 0.33
4: C1-P2-C4-C5 -11°; C5-C6-C7-C8 116°; C6-C7-C8-Cl9 64° | 0.72
5: C1-P2-C4-C5 -129°; C5-C6-C7-C8 -112°; C6-C7-C8-Cl9 -178° | 2.21

### CN(C)[C@@H]1CC[C@H]1C(F)F

1: C1-N2-C4-C5 -66°; C6-C7-C8-F9 53° | 0.00
2: C1-N2-C4-C5 45°; C6-C7-C8-F9 48° | 5.10
3: C1-N2-C4-C5 -167°; C6-C7-C8-F9 176° | 5.74
4: C1-N2-C4-C5 53°; C6-C7-C8-F9 -65° | 9.99
5: C1-N2-C4-C5 179°; C6-C7-C8-F9 -69° | 12.68